Proton affinities of C#Cc1cccc(S(=O)(=O)NCC(C)C)c1 (computed, isolated molecules, 298.15 K, machine-learned potential, ±0.6 kcal/mol)

ion formed: atom, proton affinity (kcal/mol)
- C#Cc1cccc(S(=O)(=[OH+])NCC(C)C)c1: O, 200.0